**Tautomeric equilibria (computed, gas phase, 298.15 K, machine-learned potential, ±0.5 kcal/mol)**

tautomer A: tautomer B | ΔH (A to B) (kcal/mol) | ΔG (A to B) (kcal/mol)
- C[Si](C)(C)CC(=O)CBr: C[Si](C)(C)CC(O)=CBr | 8.7 | 8.9
- C[Si](C)(C)C=C(O)CBr: C[Si](C)(C)CC(O)=CBr | -1.0 | -0.8
- C[Si](C)(C)CC(=O)Cc1ccc(F)cc1: C[Si](C)(C)CC(O)=Cc1ccc(F)cc1 | 9.1 | 8.9
- C[Si](C)(C)C=C(O)Cc1ccc(F)cc1: C[Si](C)(C)CC(O)=Cc1ccc(F)cc1 | -2.4 | -2.2